## Electron affinities of radicals, computed (isolated molecules, 298.15 K, machine-learned potential, ±0.5 kcal/mol)

| radical | anion | electron affinity (kcal/mol) |
| --- | --- | --- |
| [O]CC1CCCCC1Cc1ccccc1 | [O-]CC1CCCCC1Cc1ccccc1 | 48.8 |
| [O]CC1CCCCC1F | [O-]CC1CCCCC1F | 48.9 |
| [S]C1CCCCC1C1CC1 | [S-]C1CCCCC1C1CC1 | 49.9 |
| [S]C1CCCCC1Cc1ccccc1 | [S-]C1CCCCC1Cc1ccccc1 | 53.7 |
| [S]C1CCCCC1S | [S-]C1CCCCC1S | 57.5 |
| [S]C1CCCCC1Cl | [S-]C1CCCCC1Cl | 57.6 |
| [S]C1CCCCC1Br | [S-]C1CCCCC1Br | 59.1 |
| OCC1CCCCC1[S] | OCC1CCCCC1[S-] | 59.5 |
| [C]#CC1CCN=N1 | [C-]#CC1CCN=N1 | 76.1 |